**Conformers of Cc1cc(Cl)c(CCO)cc1F, computed (gas phase, atoms numbered as in the SMILES, hydrogens last, ±0.004 eV)**

{"conformer": "1", "shape": "C4-C6-C7-C8 81°; C6-C7-C8-O9 63°; C7-C8-O9-H21 -65°", "relative_energy_ev": 0.000}
{"conformer": "2", "shape": "C4-C6-C7-C8 84°; C6-C7-C8-O9 66°; C7-C8-O9-H21 -173°", "relative_energy_ev": 0.033}
{"conformer": "3", "shape": "C4-C6-C7-C8 -83°; C6-C7-C8-O9 180°; C7-C8-O9-H21 -69°", "relative_energy_ev": 0.035}
{"conformer": "4", "shape": "C4-C6-C7-C8 -80°; C6-C7-C8-O9 -62°; C7-C8-O9-H21 -69°", "relative_energy_ev": 0.063}
{"conformer": "5", "shape": "C4-C6-C7-C8 170°; C6-C7-C8-O9 71°; C7-C8-O9-H21 176°", "relative_energy_ev": 0.080}